Proton affinity by substituent (computed, gas phase, 298.15 K, ±0.5 kcal/mol):

substituent: molecule, product, proton affinity (kcal/mol)
- cyano: N#Cc1cc(CF)on1, N#Cc1cc(CF)o[nH+]1, 187.9
- fluoro: FCc1cc(F)no1, FCc1cc(F)[nH+]o1, 194.6
- methylsulfonyl: CS(=O)(=O)c1cc(CF)on1, CS(=O)(=O)c1cc(CF)o[nH+]1, 196.0
- H: FCc1ccno1, FCc1cc[nH+]o1, 201.7
- 2-thienyl: FCc1cc(-c2cccs2)no1, FCc1cc(-c2cccs2)[nH+]o1, 210.8
- methoxymethyl: COCc1cc(CF)on1, COCc1cc(CF)o[nH+]1, 211.6
- aminomethyl: NCc1cc(CF)on1, NCc1cc(CF)o[nH+]1, 212.8